Bonds broken and formed, computed (isolated molecules, 298.15 K, bond dissociation enthalpies in kcal/mol, ±0.5 kcal/mol)

c1cc2c(nn1)CCC2 + Cl -> ClC1CCc2ccnnc21 + [H][H]
Broken: C-H in c1cc2c(nn1)CCC2 88.9, Cl-H in Cl 103.0
Formed: C-Cl in ClC1CCc2ccnnc21 72.6, H-H in [H][H] 104.1
ΔH = 191.9 - 176.7 = 15.2 kcal/mol